Bond dissociation enthalpy by substituent, calculated (isolated molecules, 298.15 K, machine-learned potential, ±0.6 kcal/mol)

substituent,molecule,product,bond dissociation enthalpy (kcal/mol)
cyclopropyl,CSCOC(=O)c1cccc(C2CC2)c1,[CH2]SC + [O]C(=O)c1cccc(C2CC2)c1,80.3
H,CSCOC(=O)c1ccccc1,[CH2]SC + [O]C(=O)c1ccccc1,80.5
ethyl,CCc1cccc(C(=O)OCSC)c1,CCc1cccc(C([O])=O)c1 + [CH2]SC,80.8
mercapto,CSCOC(=O)c1cccc(S)c1,[CH2]SC + [O]C(=O)c1cccc(S)c1,80.8
methoxy,COc1cccc(C(=O)OCSC)c1,COc1cccc(C([O])=O)c1 + [CH2]SC,81.0
acetoxy,CSCOC(=O)c1cccc(OC(C)=O)c1,[CH2]SC + CC(=O)Oc1cccc(C([O])=O)c1,81.1
ethynyl,C#Cc1cccc(C(=O)OCSC)c1,C#Cc1cccc(C([O])=O)c1 + [CH2]SC,81.4
acetyl,CSCOC(=O)c1cccc(C(C)=O)c1,[CH2]SC + CC(=O)c1cccc(C([O])=O)c1,81.4
methoxycarbonyl,COC(=O)c1cccc(C(=O)OCSC)c1,COC(=O)c1cccc(C([O])=O)c1 + [CH2]SC,81.5
bromo,CSCOC(=O)c1cccc(Br)c1,[CH2]SC + [O]C(=O)c1cccc(Br)c1,81.8
cyano,CSCOC(=O)c1cccc(C#N)c1,[CH2]SC + N#Cc1cccc(C([O])=O)c1,82.2
nitro,CSCOC(=O)c1cccc([N+](=O)[O-])c1,[CH2]SC + [O]C(=O)c1cccc([N+](=O)[O-])c1,82.4

substituent,molecule,product,bond dissociation enthalpy (kcal/mol)
vinyl,C=CNC(=S)NC(C)C,C=CN[C]=S + CC(C)[NH],91.3
aminomethyl,CC(C)NC(=S)NCN,CC(C)[NH] + NCN[C]=S,91.4
H,CC(C)NC(N)=S,CC(C)[NH] + N[C]=S,92.2
cyanomethyl,CC(C)NC(=S)NCC#N,CC(C)[NH] + N#CCN[C]=S,92.4
acetoxy,CC(=O)ONC(=S)NC(C)C,CC(=O)ON[C]=S + CC(C)[NH],94.4
trifluoromethoxy,CC(C)NC(=S)NOC(F)(F)F,CC(C)[NH] + FC(F)(F)ON[C]=S,94.5

substituent,molecule,product,bond dissociation enthalpy (kcal/mol)
acetoxy,CC(=O)OCOC(=O)C(N)[N+](=O)[O-],CC(=O)OC[O] + NC([C]=O)[N+](=O)[O-],98.2
methoxy,COCOC(=O)C(N)[N+](=O)[O-],COC[O] + NC([C]=O)[N+](=O)[O-],99.3
mercapto,NC(C(=O)OCS)[N+](=O)[O-],NC([C]=O)[N+](=O)[O-] + [O]CS,100.7
acetyl,CC(=O)COC(=O)C(N)[N+](=O)[O-],CC(=O)C[O] + NC([C]=O)[N+](=O)[O-],100.8
formyl,NC(C(=O)OCC=O)[N+](=O)[O-],NC([C]=O)[N+](=O)[O-] + [O]CC=O,101.4
carbamoyl,NC(=O)COC(=O)C(N)[N+](=O)[O-],NC(=O)C[O] + NC([C]=O)[N+](=O)[O-],101.8
tert-butyl,CC(C)(C)COC(=O)C(N)[N+](=O)[O-],CC(C)(C)C[O] + NC([C]=O)[N+](=O)[O-],102.4
vinyl,C=CCOC(=O)C(N)[N+](=O)[O-],C=CC[O] + NC([C]=O)[N+](=O)[O-],102.6
methoxycarbonyl,COC(=O)COC(=O)C(N)[N+](=O)[O-],COC(=O)C[O] + NC([C]=O)[N+](=O)[O-],102.7
acetamido,CC(=O)NCOC(=O)C(N)[N+](=O)[O-],CC(=O)NC[O] + NC([C]=O)[N+](=O)[O-],102.9
isopropyl,CC(C)COC(=O)C(N)[N+](=O)[O-],CC(C)C[O] + NC([C]=O)[N+](=O)[O-],103.1
dimethylamino,CN(C)COC(=O)C(N)[N+](=O)[O-],CN(C)C[O] + NC([C]=O)[N+](=O)[O-],103.5